**Reaction thermochemistry, computed (isolated molecules, 298.15 K, from a machine-learned potential, ±0.7 kcal/mol)**

reaction: type; ΔH (kcal/mol); Gibbs energy of reaction (kcal/mol)
CS(=O)CC=C=O + methane (C) = ketene (C=C=O) + CCS(C)=O: exchange of groups with methane; 1.1; -0.1
CS(=O)CC=C=O + chlorine (ClCl) = CS(=O)C(Cl)C=C=O + hydrogen chloride (Cl): chlorination of a saturated carbon; -26.8; -26.2
O=C(C=COC(F)(F)F)CC1CO1 + 1,3-butadiene (C=CC=C) = O=C(CC1CO1)C1CC=CCC1OC(F)(F)F: Diels-Alder reaction with 1,3-butadiene; -40.6; -25.3
O=C(C=COC(F)(F)F)CC1CO1 + bromine (BrBr) = O=C(CC1CO1)C(Br)C(Br)OC(F)(F)F: addition of bromine to the C=C bond; -21.8; -9.7
C=COC(C=CCOC)OC + hydrogen ([H][H]) = CCOC(C=CCOC)OC: hydrogenation of the C=C bond; -28.2; -19.6
C=COC(C=CCOC)OC + chlorine (ClCl) = C=COC(C=CCOC)OCCl + hydrogen chloride (Cl): chlorination of a saturated carbon; -30.6; -29.5
CC(=O)OC(C)N(C)C + chlorine (ClCl) = CC(=O)OC(C)N(C)CCl + hydrogen chloride (Cl): chlorination of a saturated carbon; -32.9; -32.0
CC(=O)OC(C)N(C)C + methane (C) = ethane (CC) + CC(=O)OCN(C)C: exchange of groups with methane; 6.3; 5.2
CC(=O)CC1NC(=O)NC1=O + hydrogen ([H][H]) = CC(O)CC1NC(=O)NC1=O: hydrogenation of the C=O bond; -14.1; -4.7
CC(=O)CC1NC(=O)NC1=O + methylamine (CN) = CN=C(C)CC1NC(=O)NC1=O + water (O): imine formation with methylamine; -1.6; -0.5
COCNS(=O)(=O)CO + chlorine (ClCl) = COC(Cl)NS(=O)(=O)CO + hydrogen chloride (Cl): chlorination of a saturated carbon; -30.8; -30.4
COCNS(=O)(=O)CO = COCNS(=O)(=O)C=O + hydrogen ([H][H]): loss of hydrogen from the alcohol; 26.9; 17.1
CS(=O)(=O)C1CC(=O)N(CO)C1 = CS(=O)(=O)C1CC(=O)N(C=O)C1 + hydrogen ([H][H]): loss of hydrogen from the alcohol; 9.6; 1.6
CS(=O)(=O)C1CC(=O)N(CO)C1 + chlorine (ClCl) = CS(=O)(=O)C1CC(=O)N(CO)C1Cl + hydrogen chloride (Cl): chlorination of a saturated carbon; -31.5; -30.5
COP(=O)(CC(=O)NCS)OC + chlorine (ClCl) = COP(=O)(OC)C(Cl)C(=O)NCS + hydrogen chloride (Cl): chlorination of a saturated carbon; -21.6; -20.9
COP(=O)(CC(=O)NCS)OC + chlorine (ClCl) = COP(=O)(CC(=O)NC(S)Cl)OC + hydrogen chloride (Cl): chlorination of a saturated carbon; -27.8; -27.0